Calculated conformers (isolated molecules, atoms numbered as in the SMILES, hydrogens last, from a machine-learned potential, ±0.1 kcal/mol)

CC(=O)[C@H]1C[C@H](C=O)OC1=O

| conformer | shape | ΔE (kcal/mol) |
| --- | --- | --- |
| 1 | C1-C2-C4-C5 168°; C5-C6-C7-O8 33° | 0.00 |
| 2 | C1-C2-C4-C5 170°; C5-C6-C7-O8 -93° | 0.83 |
| 3 | C1-C2-C4-C5 170°; C5-C6-C7-O8 -107° | 1.53 |

CC(=O)[C@H]1C[C@@H](C=O)OC1=O

| conformer | shape | ΔE (kcal/mol) |
| --- | --- | --- |
| 1 | C1-C2-C4-C5 165°; C5-C6-C7-O8 -72° | 0.00 |
| 2 | C1-C2-C4-C5 169°; C5-C6-C7-O8 -92° | 0.65 |
| 3 | C1-C2-C4-C5 -168°; C5-C6-C7-O8 102° | 1.13 |

CC(=O)[C@H]1C[C@@H](Cl)OC1=O

| conformer | shape | ΔE (kcal/mol) |
| --- | --- | --- |
| 1 | C1-C2-C4-C5 -157° | 0.00 |
| 2 | C1-C2-C4-C5 179° | 0.21 |
| 3 | C1-C2-C4-C5 169° | 1.06 |
| 4 | C1-C2-C4-C5 -83° | 2.88 |

CC(=O)[C@H]1C[C@H](N(C)C)C(=O)O1

| conformer | shape | ΔE (kcal/mol) |
| --- | --- | --- |
| 1 | C1-C2-C4-C5 -101°; C5-C6-N7-C8 69° | 0.00 |
| 2 | C1-C2-C4-C5 -94°; C5-C6-N7-C8 171° | 0.02 |
| 3 | C1-C2-C4-C5 -169°; C5-C6-N7-C8 -72° | 0.14 |
| 4 | C1-C2-C4-C5 -143°; C5-C6-N7-C8 67° | 0.72 |
| 5 | C1-C2-C4-C5 92°; C5-C6-N7-C8 176° | 1.48 |